Enthalpies of homolysis, calculated (gas phase, 298.15 K, from a machine-learned potential, ±0.6 kcal/mol)

O=[N+]([O-])c1nc2ccc(C(F)(F)F)cc2[nH]1

bond: radicals formed; enthalpy of homolysis (kcal/mol)
- C-F: O=[N+]([O-])c1nc2ccc([C](F)F)cc2[nH]1 + [F]; 118.0
- C-H: O=[N+]([O-])c1nc2[c]cc(C(F)(F)F)cc2[nH]1 + [H]; 115.9
- C-H: O=[N+]([O-])c1nc2ccc(C(F)(F)F)[c]c2[nH]1 + [H]; 115.8
- C-H: O=[N+]([O-])c1nc2c[c]c(C(F)(F)F)cc2[nH]1 + [H]; 114.8
- C-C: O=[N+]([O-])c1nc2cc[c]cc2[nH]1 + F[C](F)F; 110.2
- N-H: O=[N+]([O-])C1=Nc2ccc(C(F)(F)F)cc2[N]1 + [H]; 105.4
- C-N: O=[N+][O-] + FC(F)(F)c1ccc2n[c][nH]c2c1; 70.9

O=[N+]([O-])c1nc2ccc(F)cc2[nH]1

- C-F: O=[N+]([O-])c1nc2cc[c]cc2[nH]1 + [F]; 126.1
- C-H: O=[N+]([O-])c1nc2ccc(F)[c]c2[nH]1 + [H]; 117.0
- C-H: O=[N+]([O-])c1nc2c[c]c(F)cc2[nH]1 + [H]; 115.9
- C-H: O=[N+]([O-])c1nc2[c]cc(F)cc2[nH]1 + [H]; 115.7
- N-H: O=[N+]([O-])C1=Nc2ccc(F)cc2[N]1 + [H]; 105.0
- C-N: O=[N+][O-] + Fc1ccc2n[c][nH]c2c1; 71.7

O=[N+]([O-])c1nc2ccc(O)cc2[nH]1

- C-H: O=[N+]([O-])c1nc2ccc(O)[c]c2[nH]1 + [H]; 115.4
- C-H: O=[N+]([O-])c1nc2[c]cc(O)cc2[nH]1 + [H]; 115.3
- C-H: O=[N+]([O-])c1nc2c[c]c(O)cc2[nH]1 + [H]; 113.8
- C-O: O=[N+]([O-])c1nc2cc[c]cc2[nH]1 + [OH]; 111.7
- N-H: O=[N+]([O-])C1=Nc2ccc(O)cc2[N]1 + [H]; 98.2
- O-H: [O]c1ccc2nc([N+](=O)[O-])[nH]c2c1 + [H]; 86.4
- C-N: O=[N+][O-] + Oc1ccc2n[c][nH]c2c1; 72.3

O=[N+]([O-])c1nc2ccccc2[nH]1

- C-H: O=[N+]([O-])c1nc2[c]cccc2[nH]1 + [H]; 115.3
- C-H: O=[N+]([O-])c1nc2ccc[c]c2[nH]1 + [H]; 114.3
- C-H: O=[N+]([O-])c1nc2c[c]ccc2[nH]1 + [H]; 113.4
- C-H: O=[N+]([O-])c1nc2cc[c]cc2[nH]1 + [H]; 113.3
- N-H: O=[N+]([O-])C1=Nc2ccccc2[N]1 + [H]; 103.4
- C-N: O=[N+][O-] + [c]1nc2ccccc2[nH]1; 71.8

OCc1ccc2nc(-c3ccccc3)[nH]c2c1

- C-C: OCc1ccc2n[c][nH]c2c1 + [c]1ccccc1; 124.2
- C-H: OCc1c[c]c2nc(-c3ccccc3)[nH]c2c1 + [H]; 114.6
- C-H: OCc1[c]c2[nH]c(-c3ccccc3)nc2cc1 + [H]; 114.0
- C-H: OCc1[c]cc2nc(-c3ccccc3)[nH]c2c1 + [H]; 113.1
- C-H: OCc1ccc2nc(-c3cc[c]cc3)[nH]c2c1 + [H]; 113.0
- C-H: OCc1ccc2nc(-c3c[c]ccc3)[nH]c2c1 + [H]; 112.8
- C-H: OCc1ccc2nc(-c3[c]cccc3)[nH]c2c1 + [H]; 111.2
- O-H: [O]Cc1ccc2nc(-c3ccccc3)[nH]c2c1 + [H]; 104.4
- C-C: [CH2]O + [c]1ccc2nc(-c3ccccc3)[nH]c2c1; 99.5
- N-H: OCc1ccc2c(c1)[N]C(c1ccccc1)=N2 + [H]; 95.0
- C-H: O[CH]c1ccc2nc(-c3ccccc3)[nH]c2c1 + [H]; 82.4
- C-O: [OH] + [CH2]c1ccc2nc(-c3ccccc3)[nH]c2c1; 80.6

OCc1ccc2nc(C(F)(F)F)[nH]c2c1

- C-F: OCc1ccc2nc([C](F)F)[nH]c2c1 + [F]; 118.9
- C-H: OCc1c[c]c2nc(C(F)(F)F)[nH]c2c1 + [H]; 114.9
- C-H: OCc1[c]c2[nH]c(C(F)(F)F)nc2cc1 + [H]; 114.9
- C-H: OCc1[c]cc2nc(C(F)(F)F)[nH]c2c1 + [H]; 113.2
- C-C: OCc1ccc2n[c][nH]c2c1 + F[C](F)F; 110.4
- O-H: [O]Cc1ccc2nc(C(F)(F)F)[nH]c2c1 + [H]; 104.7
- C-C: [CH2]O + FC(F)(F)c1nc2cc[c]cc2[nH]1; 99.8
- N-H: OCc1ccc2c(c1)[N]C(C(F)(F)F)=N2 + [H]; 99.6
- C-H: O[CH]c1ccc2nc(C(F)(F)F)[nH]c2c1 + [H]; 82.5
- C-O: [OH] + [CH2]c1ccc2nc(C(F)(F)F)[nH]c2c1; 81.2

OCc1ccc2nc(C3CC3)[nH]c2c1

- C-C: OCc1ccc2n[c][nH]c2c1 + [CH]1CC1; 119.8
- C-H: OCc1c[c]c2nc(C3CC3)[nH]c2c1 + [H]; 114.4
- C-H: OCc1[c]c2[nH]c(C3CC3)nc2cc1 + [H]; 114.2
- C-H: OCc1[c]cc2nc(C3CC3)[nH]c2c1 + [H]; 113.0
- C-H: OCc1ccc2nc(C3[CH]C3)[nH]c2c1 + [H]; 108.9
- O-H: [O]Cc1ccc2nc(C3CC3)[nH]c2c1 + [H]; 104.6
- C-H: OCc1ccc2nc([C]3CC3)[nH]c2c1 + [H]; 100.4
- C-C: [CH2]O + [c]1ccc2nc(C3CC3)[nH]c2c1; 99.7
- N-H: OCc1ccc2c(c1)[N]C(C1CC1)=N2 + [H]; 96.2
- C-H: O[CH]c1ccc2nc(C3CC3)[nH]c2c1 + [H]; 83.2
- C-O: [OH] + [CH2]c1ccc2nc(C3CC3)[nH]c2c1; 81.1

OCc1ccc2nc(CO)[nH]c2c1

- C-H: OCc1c[c]c2nc(CO)[nH]c2c1 + [H]; 114.5
- C-H: OCc1[c]c2[nH]c(CO)nc2cc1 + [H]; 114.1
- C-H: OCc1[c]cc2nc(CO)[nH]c2c1 + [H]; 113.0
- C-C: OCc1ccc2n[c][nH]c2c1 + [CH2]O; 105.6
- O-H: [O]Cc1nc2ccc(CO)cc2[nH]1 + [H]; 105.2
- O-H: [O]Cc1ccc2nc(CO)[nH]c2c1 + [H]; 104.7
- C-C: [CH2]O + OCc1nc2cc[c]cc2[nH]1; 99.6
- N-H: OCC1=Nc2ccc(CO)cc2[N]1 + [H]; 98.2
- C-H: O[CH]c1ccc2nc(CO)[nH]c2c1 + [H]; 83.0
- C-O: [CH2]c1nc2ccc(CO)cc2[nH]1 + [OH]; 82.1
- C-H: O[CH]c1nc2ccc(CO)cc2[nH]1 + [H]; 81.4
- C-O: [OH] + [CH2]c1ccc2nc(CO)[nH]c2c1; 81.0